Proton affinities (computed, isolated molecules, 298.15 K, ±0.5 kcal/mol):

**CSC1CCC(C=O)S1**

| ion formed | atom | proton affinity (kcal/mol) |
| --- | --- | --- |
| C[SH+]C1CCC(C=O)S1 | S | 207.1 |
| CSC1CCC(C=O)[SH+]1 | S | 202.4 |

**CSC1CCCCSC1**

| ion formed | atom | proton affinity (kcal/mol) |
| --- | --- | --- |
| CSC1CCCC[SH+]C1 | S | 210.9 |
| C[SH+]C1CCCCSC1 | S | 207.9 |